Conformers of C(=C/c1nc[nH]n1)/OC[C@@H]1C[C@@H]2NCC[C@H]2O1, computed (gas phase, atoms numbered as in the SMILES, hydrogens last, from a machine-learned potential, ±0.1 kcal/mol):

| conformer | shape | relative energy (kcal/mol) |
| --- | --- | --- |
| 1 | C1-C2-C3-N4 17°; C2-C1-O8-C9 -156°; C1-O8-C9-C10 91°; O8-C9-C10-C11 53° | 0.00 |
| 2 | C1-C2-C3-N4 179°; C2-C1-O8-C9 -157°; C1-O8-C9-C10 89°; O8-C9-C10-C11 54° | 0.76 |
| 3 | C1-C2-C3-N4 179°; C2-C1-O8-C9 173°; C1-O8-C9-C10 175°; O8-C9-C10-C11 52° | 1.77 |
| 4 | C1-C2-C3-N4 -177°; C2-C1-O8-C9 171°; C1-O8-C9-C10 167°; O8-C9-C10-C11 51° | 1.78 |
| 5 | C1-C2-C3-N4 -178°; C2-C1-O8-C9 178°; C1-O8-C9-C10 178°; O8-C9-C10-C11 -63° | 3.36 |